Geometry, computed (isolated molecules, Å, at the energy minimum):

**OB(O)N1CCS[C@@H]1O, C3H8BNO3S**

Rotational constants (GHz): 2.402, 1.081, 0.784

17
C3H8BNO3S
O 0.1562 0.0319 2.6274
B 0.6952 0.4127 1.4320
O 1.7423 1.2959 1.4150
N 0.2109 -0.0601 0.1727
C 0.8002 0.3249 -1.0964
C -0.3313 0.2870 -2.1078
S -1.2333 -1.2271 -1.6876
C -0.7311 -1.1452 0.0701
O -1.8222 -0.9898 0.9490
H -0.6567 -0.4677 2.4997
H 1.9506 1.5889 2.3031
H 1.2361 1.3164 -1.0041
H 1.5857 -0.3718 -1.4029
H 0.0274 0.2055 -3.1303
H -0.9786 1.1562 -2.0141
H -0.3069 -2.1106 0.3461
H -2.3445 -0.2471 0.6280

**COC/C=C/CCl, C5H9ClO**

Rotational constants (GHz): 4.525, 0.844, 0.743

16
C5H9ClO
C 0.0186 -2.2498 0.7682
O -1.0146 -1.9844 -0.1581
C -0.6761 -0.9435 -1.0533
C -0.6354 0.3921 -0.3780
C 0.4310 1.1907 -0.3781
C 0.4546 2.5187 0.2886
Cl 1.6904 2.5379 1.5932
H -0.3260 -3.0619 1.4011
H 0.2427 -1.3784 1.3872
H 0.9336 -2.5570 0.2524
H -1.4493 -0.9571 -1.8205
H 0.2889 -1.1484 -1.5320
H -1.5378 0.6923 0.1451
H 1.3434 0.8804 -0.8754
H -0.4990 2.7515 0.7521
H 0.7348 3.3170 -0.3925

**COC/C=C\CCl, C5H9ClO**

Rotational constants (GHz): 3.504, 1.142, 0.943

16
C5H9ClO
C 1.3693 -1.5032 0.6558
O 1.6174 -1.1118 -0.6799
C 0.5329 -0.3907 -1.2325
C 0.4351 0.9836 -0.6418
C -0.5800 1.4962 0.0590
C -1.8581 0.8045 0.3793
Cl -1.9523 0.4789 2.1463
H 0.4804 -2.1391 0.7158
H 2.2364 -2.0671 0.9851
H 1.2248 -0.6420 1.3117
H 0.7406 -0.3201 -2.2994
H -0.3941 -0.9578 -1.1056
H 1.3172 1.5970 -0.7845
H -0.4862 2.4991 0.4572
H -1.9650 -0.1532 -0.1151
H -2.7184 1.4258 0.1487

**O=C(O)Cn1ccc(=O)cc1, C7H7NO3**

Rotational constants (GHz): 3.303, 0.574, 0.558

18
C7H7NO3
O 1.6398 -0.4867 -1.8316
C 0.5513 -0.2577 -2.2732
O 0.2465 -0.2560 -3.5836
C -0.6843 0.0691 -1.4558
N -0.4288 0.0940 -0.0418
C 0.0126 1.2415 0.5631
C 0.3407 1.2852 1.8726
C 0.2573 0.1005 2.7191
O 0.5268 0.1095 3.9167
C -0.1794 -1.0952 2.0076
C -0.4906 -1.0606 0.6936
H 1.0573 -0.4703 -4.0622
H -1.4515 -0.6698 -1.6838
H -1.0685 1.0342 -1.7832
H 0.0701 2.1086 -0.0794
H 0.6699 2.2123 2.3159
H -0.2553 -2.0216 2.5558
H -0.8138 -1.9369 0.1500

**Nc1cc(S(=O)(=O)c2ccnnc2)ncn1, C8H7N5O2S**

Rotational constants (GHz): 0.908, 0.321, 0.298

23
C8H7N5O2S
N 2.7549 2.8467 1.4726
C 2.0588 1.6951 1.3520
C 1.7026 1.1747 0.0910
C 0.9841 0.0089 0.1256
S 0.5266 -0.7767 -1.4108
O 0.7880 0.1633 -2.4585
O 1.0881 -2.0895 -1.4262
C -1.2211 -0.9388 -1.2362
C -1.7726 -2.0715 -0.6839
C -3.1626 -2.0835 -0.5888
N -3.9419 -1.0813 -0.9903
N -3.3960 0.0066 -1.5325
C -2.0730 0.0803 -1.6554
N 0.5984 -0.6297 1.2337
C 0.9808 -0.0350 2.3587
N 1.6918 1.0845 2.4823
H 3.0791 3.0985 2.3878
H 3.1987 3.2555 0.6737
H 1.9648 1.6493 -0.8427
H -1.1586 -2.8946 -0.3504
H -3.6883 -2.9295 -0.1699
H -1.6868 0.9799 -2.1138
H 0.6842 -0.5133 3.2821

**COC/C=N/CN(C)C, C6H14N2O**

Rotational constants (GHz): 4.155, 0.584, 0.564

23
C6H14N2O
C 1.8621 -2.5891 2.7309
O 0.9976 -1.5535 2.3244
C 0.4244 -1.8284 1.0669
C -0.4999 -0.7051 0.7221
N -0.6264 -0.2987 -0.4695
C -1.5943 0.7751 -0.6980
N -1.0529 1.8772 -1.4495
C -0.6625 1.4950 -2.7966
C 0.0425 2.5257 -0.7504
H 1.3243 -3.5384 2.8182
H 2.2649 -2.3140 3.7005
H 2.6846 -2.7170 2.0210
H 1.1864 -1.9268 0.2884
H -0.1429 -2.7686 1.1099
H -1.0655 -0.2763 1.5586
H -1.9830 1.1599 0.2528
H -2.4200 0.3483 -1.2688
H 0.1864 0.8019 -2.8124
H -1.5051 1.0188 -3.2961
H -0.3936 2.3905 -3.3548
H 0.9270 1.8827 -0.6540
H 0.3288 3.4256 -1.2921
H -0.2831 2.8150 0.2484